One bond to hydrogen stretched or pressed: calculated positions (bohr) and forces (hartree/bohr, ±0.00018); atoms in the order of the SMILES, hydrogens last

molecule,bond,relaxed length (bohr),length (bohr),"force on H, away from its neighbour (hartree/bohr)",energy above the relaxed shape (hartree)
c1csc(N2CCCO2)c1,C1–H11,2.039,2.651,-0.0942,0.0389
COc1ccc(CS(=O)(=O)O)cc1,C7–H20,2.059,2.675,-0.0877,0.0365
CC(C)[C@@H](O)C(=O)C[S@@](C)=O,C10–H23,2.054,2.671,-0.0901,0.0375
CS(=O)(=O)CC[C@@H](Cl)B(O)O,C1–H14,2.051,1.804,0.1285,0.0140
CC(=O)C/C=C/C(=O)OCc1cccs1,C4–H19,2.065,2.477,-0.0754,0.0191
CC(C)(C)[C@@H]1CC[C@@H](C2CC2)C1,C5–H22,2.068,1.902,0.0696,0.0053

c1csc(N2CCCO2)c1

{"atoms": ["C", "C", "S", "C", "N", "C", "C", "C", "O", "C", "H", "H", "H", "H", "H", "H", "H", "H", "H"],
 "positions": [[-5.092, 1.576, 1.107], [-4.447, 3.76, -0.091], [-1.227, 4.074, -0.378], [-0.732, 1.226, 1.12], [1.765, 0.467, 1.686], [2.234, -2.241, 1.415], [2.596, -2.644, -1.432], [3.379, -0.006, -2.333], [3.474, 1.55, -0.089], [-2.953, 0.101, 1.814], [-7.597, 0.853, 1.587], [-5.674, 5.197, -0.841], [3.948, -2.67, 2.46], [0.672, -3.311, 2.208], [0.838, -3.225, -2.321], [4.03, -4.065, -1.82], [5.262, 0.073, -3.146], [2.016, 0.784, -3.66], [-3.072, -1.667, 2.822]],
 "forces": [[-0.0775, -0.0217, 0.0145], [-0.0074, -0.0001, 0.0003], [0.0002, -0.0008, 0.0004], [-0.0005, 0.001, -0.0003], [0.0004, -0.0001, 0.0], [-0.0009, -0.0004, 0.0003], [0.0004, -0.0002, -0.0006], [0.0002, 0.0, 0.0003], [-0.0002, 0.0003, 0.0], [-0.004, -0.0045, 0.0025], [0.089, 0.0257, -0.0171], [0.0002, 0.0001, -0.0001], [0.0003, 0.0, 0.0002], [0.0002, 0.0001, -0.0001], [0.0, 0.0, 0.0001], [-0.0003, 0.0003, 0.0001], [0.0, -0.0001, 0.0], [-0.0002, 0.0, -0.0002], [0.0001, 0.0004, -0.0002]]}

COc1ccc(CS(=O)(=O)O)cc1

{"atoms": ["C", "O", "C", "C", "C", "C", "C", "S", "O", "O", "O", "C", "C", "H", "H", "H", "H", "H", "H", "H", "H", "H", "H"],
 "positions": [[0.244, 4.132, -6.304], [1.748, 4.019, -4.094], [0.881, 2.569, -2.167], [-1.37, 1.208, -2.225], [-2.079, -0.21, -0.123], [-0.586, -0.284, 2.035], [-1.336, -1.844, 4.276], [-0.566, -5.095, 3.906], [-1.71, -6.013, 1.648], [-0.914, -6.327, 6.261], [2.4, -4.986, 3.464], [1.672, 1.083, 2.058], [2.406, 2.498, -0.014], [0.024, 2.265, -7.15], [-1.615, 4.926, -5.899], [1.247, 5.358, -7.604], [-2.577, 1.23, -3.865], [-3.816, -1.286, -0.188], [-0.392, -1.242, 6.0], [-3.979, -1.843, 4.69], [2.702, -4.766, 1.678], [2.864, 1.039, 3.719], [4.142, 3.571, -0.007]],
 "forces": [[-0.0003, -0.0003, -0.0002], [0.0001, -0.0002, 0.0003], [0.0004, 0.0005, -0.0003], [0.0002, -0.0008, 0.0013], [0.0001, 0.0005, -0.0019], [-0.0061, -0.0016, 0.0013], [-0.0707, 0.0015, 0.0089], [-0.0082, -0.0009, 0.0018], [0.001, -0.0002, -0.0005], [0.0011, 0.0005, -0.001], [0.0, 0.0011, 0.0003], [0.0007, 0.0005, 0.0015], [-0.0003, -0.0002, -0.0005], [0.0001, 0.0001, 0.0001], [0.0001, 0.0001, 0.0], [0.0, 0.0001, 0.0], [-0.0003, 0.0, -0.0004], [0.0, 0.0002, 0.0006], [-0.0048, 0.0005, 0.0014], [0.0868, -0.0014, -0.0127], [0.0, 0.0001, -0.0001], [-0.0001, 0.0001, 0.0], [0.0001, 0.0, 0.0001]]}

CC(C)[C@@H](O)C(=O)C[S@@](C)=O

{"atoms": ["C", "C", "C", "C", "O", "C", "O", "C", "S", "C", "O", "H", "H", "H", "H", "H", "H", "H", "H", "H", "H", "H", "H", "H", "H"],
 "positions": [[2.902, -2.663, -2.615], [3.717, -0.788, -0.586], [4.601, -2.14, 1.795], [1.653, 1.171, -0.033], [1.336, 2.648, -2.219], [-0.796, -0.107, 0.776], [-1.078, -0.94, 2.892], [-2.932, -0.254, -1.128], [-4.931, 2.541, -0.959], [-6.079, 2.127, 2.197], [-3.207, 4.773, -0.879], [1.402, -3.901, -1.923], [2.24, -1.69, -4.303], [4.486, -3.865, -3.148], [5.28, 0.333, -1.334], [5.237, -0.803, 3.225], [6.168, -3.396, 1.344], [3.091, -3.269, 2.619], [2.25, 2.321, 1.581], [0.002, 3.865, -1.89], [-4.13, -1.877, -0.717], [-2.237, -0.302, -3.061], [-7.566, 4.287, 2.707], [-4.506, 1.99, 3.511], [-7.241, 0.431, 2.266]],
 "forces": [[0.0006, 0.0002, -0.0004], [0.0004, -0.0004, 0.0001], [0.0, 0.0001, -0.0007], [-0.0005, -0.0001, 0.0], [-0.0001, 0.0, -0.0002], [0.0002, 0.0002, -0.0003], [-0.0002, 0.0001, 0.0003], [0.0003, -0.0011, 0.0015], [-0.0027, 0.0059, 0.0015], [-0.042, 0.0606, 0.0122], [-0.0001, -0.0014, -0.0006], [-0.0003, -0.0001, 0.0002], [-0.0002, 0.0, 0.0001], [-0.0001, 0.0, 0.0001], [-0.0001, 0.0001, -0.0001], [0.0001, 0.0002, 0.0003], [0.0001, 0.0, 0.0], [-0.0002, -0.0002, 0.0002], [0.0, 0.0001, 0.0001], [0.0002, 0.0001, 0.0001], [0.0003, 0.0001, -0.0002], [-0.0003, 0.0003, -0.0001], [0.0503, -0.0727, -0.0174], [-0.0021, 0.0047, 0.0021], [-0.0035, 0.0034, 0.0011]]}

CS(=O)(=O)CC[C@@H](Cl)B(O)O

{"atoms": ["C", "S", "O", "O", "C", "C", "C", "Cl", "B", "O", "O", "H", "H", "H", "H", "H", "H", "H", "H", "H", "H"],
 "positions": [[2.851, -4.09, -2.009], [4.188, -1.559, -0.289], [4.887, -2.492, 2.157], [6.033, -0.37, -1.875], [1.659, 0.606, 0.107], [-0.42, -0.362, 1.836], [-2.521, 1.574, 2.218], [-1.339, 4.298, 3.897], [-3.871, 2.429, -0.327], [-4.517, 0.539, -1.944], [-4.393, 4.857, -0.925], [2.172, -3.398, -3.82], [4.385, -5.428, -2.287], [1.529, -4.853, -1.048], [2.579, 2.274, 0.897], [0.974, 1.074, -1.782], [-1.312, -2.03, 1.011], [0.395, -0.903, 3.646], [-3.931, 0.762, 3.479], [-5.383, 1.164, -3.413], [-3.785, 6.011, 0.34]],
 "forces": [[0.0898, 0.0523, -0.0662], [0.0022, 0.0011, -0.0029], [-0.0002, -0.0007, 0.0009], [-0.0003, 0.0001, 0.0008], [-0.0005, 0.0004, -0.0002], [-0.0002, -0.0001, -0.0002], [0.0007, 0.0003, -0.0002], [-0.0001, 0.0, -0.0001], [0.0001, 0.0002, 0.0001], [-0.0005, 0.0, -0.0008], [0.0, -0.0001, 0.0], [0.0016, 0.0004, 0.0], [0.0013, 0.001, -0.0011], [-0.0942, -0.0542, 0.0686], [0.0001, 0.0001, 0.0], [0.0001, -0.0002, 0.0003], [0.0001, 0.0, 0.0001], [-0.0001, 0.0, 0.0], [-0.0004, -0.0003, 0.0003], [0.0004, -0.0002, 0.0005], [0.0, 0.0, 0.0]]}

CC(=O)C/C=C/C(=O)OCc1cccs1

{"atoms": ["C", "C", "O", "C", "C", "C", "C", "O", "O", "C", "C", "C", "C", "C", "S", "H", "H", "H", "H", "H", "H", "H", "H", "H", "H", "H", "H"],
 "positions": [[1.471, 8.166, 6.783], [1.749, 5.544, 5.709], [3.201, 4.015, 6.585], [0.068, 4.918, 3.465], [0.333, 2.249, 2.606], [0.917, 1.587, 0.249], [1.141, -1.108, -0.446], [0.69, -2.875, 0.922], [1.949, -1.345, -2.849], [2.207, -3.912, -3.73], [-0.239, -4.963, -4.646], [-1.998, -6.297, -3.298], [-4.135, -6.979, -4.771], [-3.957, -6.143, -7.209], [-1.206, -4.531, -7.718], [-0.355, 8.319, 7.729], [2.969, 8.521, 8.14], [1.508, 9.582, 5.29], [0.586, 6.505, 1.635], [-1.884, 5.308, 4.029], [0.047, 0.769, 3.991], [1.272, 2.962, -1.221], [2.94, -5.07, -2.2], [3.59, -3.795, -5.243], [-1.757, -6.731, -1.321], [-5.726, -8.038, -4.063], [-5.292, -6.396, -8.725]],
 "forces": [[-0.0001, -0.0002, 0.0008], [0.0003, 0.0048, -0.0037], [0.0003, -0.0017, 0.0002], [0.0144, 0.0394, -0.0472], [0.0008, 0.0038, -0.0033], [0.0002, -0.0009, -0.0008], [-0.0003, -0.0006, 0.0007], [0.0001, 0.0002, -0.0001], [0.0002, 0.0003, -0.0003], [-0.0001, 0.0, -0.0002], [0.0001, -0.0002, 0.0002], [-0.0001, 0.0001, -0.0004], [0.0002, 0.0003, -0.0005], [-0.0005, -0.0001, 0.0001], [0.0, -0.0001, 0.0001], [0.0, 0.0001, 0.0], [-0.0003, -0.0001, -0.0001], [0.0001, -0.0002, -0.0001], [-0.016, -0.048, 0.0559], [0.0005, 0.0025, -0.003], [-0.0002, 0.0004, 0.0005], [0.0, 0.0002, 0.0004], [0.0, -0.0001, 0.0], [-0.0001, 0.0, 0.0001], [0.0001, -0.0001, 0.0002], [-0.0001, -0.0001, 0.0001], [0.0003, 0.0001, 0.0003]]}

CC(C)(C)[C@@H]1CC[C@@H](C2CC2)C1

{"atoms": ["C", "C", "C", "C", "C", "C", "C", "C", "C", "C", "C", "C", "H", "H", "H", "H", "H", "H", "H", "H", "H", "H", "H", "H", "H", "H", "H", "H", "H", "H", "H", "H", "H", "H"],
 "positions": [[2.526, -0.158, -5.22], [0.263, -1.26, -3.8], [-0.435, -3.786, -5.015], [-1.972, 0.554, -4.048], [1.016, -1.712, -1.021], [-0.987, -3.12, 0.573], [-0.74, -2.009, 3.222], [-0.272, 0.79, 2.697], [0.598, 2.296, 4.937], [-1.315, 3.394, 6.724], [0.173, 5.101, 4.999], [1.63, 0.709, 0.512], [4.135, -1.445, -5.132], [3.112, 1.65, -4.426], [2.058, 0.145, -7.206], [-0.827, -3.537, -7.024], [-2.108, -4.609, -4.142], [1.113, -5.138, -4.833], [-1.546, 2.402, -3.24], [-2.429, 0.833, -6.038], [-3.66, -0.177, -3.121], [2.579, -2.794, -1.082], [-0.731, -5.163, 0.521], [-2.882, -2.727, -0.143], [0.909, -2.798, 4.185], [-2.388, -2.343, 4.413], [-2.044, 1.616, 2.007], [2.344, 1.633, 5.78], [-0.876, 3.428, 8.715], [-3.284, 3.088, 6.283], [1.608, 6.285, 5.835], [-0.81, 5.932, 3.414], [1.569, 2.426, -0.622], [3.534, 0.584, 1.297]],
 "forces": [[-0.0001, -0.0001, 0.0001], [-0.0019, 0.0014, -0.0002], [0.0003, -0.0001, -0.0001], [0.0004, 0.0, -0.0002], [-0.0542, 0.0372, 0.0018], [-0.0008, 0.0004, 0.0001], [-0.001, 0.0005, 0.0], [0.0003, 0.0, 0.0005], [-0.0003, 0.0002, 0.0003], [0.0005, -0.0004, -0.0003], [-0.0001, 0.0001, -0.0001], [-0.0013, 0.0006, -0.0003], [0.0002, 0.0, -0.0001], [0.0, 0.0, -0.0001], [0.0001, -0.0001, 0.0002], [0.0, 0.0001, 0.0], [-0.0001, 0.0, 0.0001], [0.0, 0.0, 0.0], [-0.0001, -0.0001, -0.0001], [-0.0001, 0.0001, -0.0002], [-0.0001, -0.0001, 0.0001], [0.0573, -0.0394, -0.0019], [0.0001, 0.0002, -0.0001], [-0.0002, -0.0001, 0.0001], [0.0002, -0.0002, 0.0002], [0.0004, 0.0, -0.0002], [0.0, 0.0, 0.0], [-0.0001, 0.0, 0.0], [0.0, 0.0002, 0.0001], [-0.0001, 0.0, -0.0001], [0.0, 0.0, 0.0], [0.0, -0.0001, 0.0001], [0.0001, 0.0001, 0.0002], [0.0004, -0.0002, 0.0]]}